# Geometry and vibrations, calculated (gas phase, Å, at the energy minimum)

## C[C@H]1CO[C@H](O)C1, C5H10O2

Vibrational wavenumbers, cm⁻¹: 93, 137, 234, 281, 319, 388, 436, 508, 594, 792, 860, 887, 944, 946, 955, 986, 1026, 1091, 1133, 1162, 1180, 1207, 1238, 1270, 1316, 1344, 1365, 1384, 1414, 1419, 1447, 1490, 1504, 1509, 1532, 3027, 3033, 3053, 3067, 3073, 3095, 3108, 3115, 3137, 3836
Zero-point energy: 4.087 eV
Entropy at 298.15 K (vibrations below 60 cm^-1 counted as 60): 346.1 J/(mol K)
Rotational constants (GHz): 4.918, 2.110, 1.767

17
C5H10O2
H 0.300 -0.242 -1.733
C -1.271 -0.996 -0.491
H 2.003 1.705 0.956
O -1.355 -2.009 0.486
H -0.917 1.323 1.517
H -1.871 -1.262 -1.362
H 0.686 -0.407 1.275
H -0.631 1.929 -0.125
H 2.700 0.369 0.045
C 1.825 1.011 0.134
C -0.697 1.029 0.492
C 0.194 -0.751 -0.773
C 0.571 0.189 0.370
O -1.777 0.226 -0.007
H 1.736 1.592 -0.785
H 0.767 -1.674 -0.790
H -2.264 -2.033 0.792

## CNC(C)(C)[C@H]1COCC[C@H]1C(C)(C)SC, C13H27NOS

Vibrational wavenumbers, cm⁻¹: 51, 65, 99, 112, 122, 150, 184, 185, 194, 201, 229, 238, 257, 267, 279, 291, 310, 317, 336, 344, 352, 373, 385, 411, 414, 446, 472, 487, 514, 534, 594, 640, 664, 718, 745, 765, 830, 866, 887, 911, 928, 939, 946, 952, 968, 974, 989, 999, 1022, 1030, 1057, 1067, 1097, 1103, 1124, 1152, 1158, 1158, 1172, 1201, 1212, 1222, 1229, 1251, 1273, 1289, 1314, 1328, 1348, 1351, 1355, 1395, 1397, 1400, 1401, 1407, 1417, 1424, 1430, 1458, 1475, 1479, 1483, 1486, 1489, 1490, 1494, 1502, 1503, 1507, 1508, 1514, 1519, 1521, 1538, 1543, 2949, 2959, 2965, 2993, 3015, 3024, 3029, 3029, 3035, 3046, 3071, 3073, 3096, 3099, 3100, 3105, 3110, 3113, 3133, 3134, 3137, 3140, 3143, 3159, 3167, 3178, 3526
Zero-point energy: 10.648 eV
Entropy at 298.15 K (vibrations below 60 cm^-1 counted as 60): 559.4 J/(mol K)
Rotational constants (GHz): 0.655, 0.382, 0.310

43
C13H27NOS
C -1.055 2.426 -1.898
C 0.574 0.163 0.898
H -1.942 1.940 0.635
H 1.207 -3.198 0.046
C -2.894 -0.176 -2.785
S -1.165 -0.279 -2.296
H -2.280 0.219 0.433
N 1.071 -1.846 2.215
H 2.291 -1.811 -0.146
C -0.994 -1.878 0.866
C 1.932 0.643 1.442
H -1.617 -1.412 1.628
H 2.194 0.121 2.354
H 1.168 -2.852 2.170
H -3.562 -0.422 -1.963
H 1.862 1.721 1.647
H -1.016 -2.958 1.031
H -3.021 -0.916 -3.572
H -0.253 2.495 -2.628
H -0.169 0.530 1.616
C 2.853 1.170 -0.634
C -2.148 1.156 -0.097
H 1.600 -0.158 -1.762
H 2.875 2.240 -0.383
H -0.982 3.274 -1.213
C 0.371 1.016 -0.397
H 0.930 -1.919 4.282
C 1.250 -2.123 -0.147
H 0.473 2.035 0.003
H 3.717 0.946 -1.257
C 1.555 0.849 -1.357
O 3.003 0.411 0.547
H 1.460 1.529 -2.204
H -3.087 1.410 -0.587
H 0.810 -1.956 -1.127
C 0.381 -1.492 3.445
H -3.143 0.803 -3.188
C 0.460 -1.401 0.942
H -2.000 2.514 -2.433
H 0.381 -0.410 3.579
H -1.426 -1.680 -0.112
C -1.007 1.113 -1.108
H -0.657 -1.836 3.511

## ClCSc1nnno1, C2H2ClN3OS

Vibrational wavenumbers, cm⁻¹: 55, 70, 200, 230, 275, 378, 500, 622, 668, 697, 724, 771, 871, 978, 1023, 1063, 1194, 1272, 1308, 1438, 1446, 1489, 3109, 3187
Zero-point energy: 1.461 eV
Entropy at 298.15 K (vibrations below 60 cm^-1 counted as 60): 369.7 J/(mol K)
Rotational constants (GHz): 3.098, 0.925, 0.773

10
C2H2ClN3OS
Cl 1.484 1.066 -1.967
C 0.112 -0.046 -1.834
N -0.253 0.014 2.907
C -0.483 0.138 0.756
N 0.610 -0.534 0.975
O -1.101 0.530 1.856
H 0.479 -0.997 -1.466
N 0.689 -0.572 2.349
H -0.337 -0.151 -2.816
S -1.199 0.551 -0.761

## CS[C@H]1CC[C@H]2CCC[C@H](S[C@]34CC[C@H]3COC4)[C@@H]2C1, C17H28OS2

Vibrational wavenumbers, cm⁻¹: 26, 37, 40, 60, 73, 79, 108, 125, 137, 168, 188, 217, 225, 246, 266, 292, 298, 342, 349, 359, 368, 382, 403, 442, 458, 480, 497, 547, 584, 596, 623, 696, 709, 731, 750, 758, 788, 809, 844, 865, 868, 877, 899, 902, 911, 933, 937, 950, 973, 975, 981, 991, 994, 997, 1014, 1033, 1051, 1060, 1076, 1080, 1102, 1110, 1116, 1128, 1132, 1141, 1161, 1176, 1179, 1183, 1202, 1218, 1231, 1234, 1248, 1256, 1265, 1271, 1279, 1285, 1298, 1300, 1313, 1320, 1334, 1337, 1344, 1347, 1355, 1356, 1373, 1376, 1386, 1387, 1392, 1395, 1405, 1411, 1469, 1472, 1483, 1486, 1488, 1490, 1493, 1494, 1498, 1502, 1502, 1514, 2986, 2996, 2998, 3003, 3007, 3011, 3021, 3023, 3024, 3034, 3036, 3040, 3044, 3059, 3062, 3067, 3070, 3070, 3082, 3082, 3085, 3102, 3108, 3113, 3121, 3125, 3138, 3142
Zero-point energy: 11.614 eV
Entropy at 298.15 K (vibrations below 60 cm^-1 counted as 60): 605.3 J/(mol K)
Rotational constants (GHz): 0.544, 0.157, 0.138

48
C17H28OS2
C -0.752 -4.526 2.159
H -3.632 -0.610 1.807
S -0.311 0.599 -1.223
C -1.109 0.597 1.967
C 1.576 1.002 0.809
C -2.016 0.045 3.064
C -2.193 -2.180 1.870
H -0.585 1.331 -3.950
C 0.827 2.152 1.472
C -0.345 -0.545 1.288
H 2.187 0.490 1.560
H 2.769 2.332 -2.202
C -1.293 -1.620 0.770
H 1.540 2.846 1.919
H -2.600 0.860 3.497
H 0.589 -0.598 -4.815
H -0.017 -4.236 1.411
H -0.725 -2.418 0.286
C 0.626 -0.037 0.214
H -0.698 2.456 2.975
H 0.269 2.704 0.713
H -1.943 -1.197 -0.002
C 0.494 1.319 -3.815
O 2.396 -0.022 -3.983
C 1.685 2.376 -2.306
H 1.272 3.015 -1.530
C 1.203 0.301 -4.690
H 1.202 -0.892 -0.151
H 1.976 2.830 -4.467
C 1.011 0.977 -2.377
H 2.260 1.375 0.047
H -3.567 -1.436 3.359
H 1.488 0.684 -5.667
C 1.185 2.698 -3.732
H 2.874 -0.142 -2.006
H -2.908 -2.879 1.432
H -1.738 1.083 1.210
H 1.470 -1.132 -2.499
S -1.292 -3.119 3.144
H 0.287 -1.006 2.058
H -0.293 -5.234 2.844
H -1.602 -5.004 1.675
H 0.501 3.542 -3.787
C -0.139 1.631 2.530
H -1.393 -0.357 3.868
H 0.431 1.162 3.341
C -2.953 -1.042 2.549
C 1.985 -0.173 -2.632

## CS[C@H]1CC[C@H]2CCC[C@H](S[C@@]34CC[C@@H]3COC4)[C@@H]2C1, C17H28OS2

Vibrational wavenumbers, cm⁻¹: 20, 33, 50, 57, 74, 82, 104, 126, 137, 158, 173, 210, 218, 245, 260, 277, 293, 326, 352, 354, 374, 382, 399, 438, 448, 484, 531, 550, 566, 594, 636, 697, 700, 715, 746, 752, 808, 822, 830, 864, 873, 879, 890, 902, 908, 933, 949, 951, 973, 976, 977, 988, 990, 998, 1027, 1038, 1048, 1067, 1080, 1087, 1095, 1115, 1117, 1127, 1132, 1143, 1158, 1168, 1185, 1195, 1209, 1212, 1230, 1236, 1239, 1258, 1260, 1265, 1281, 1285, 1293, 1296, 1308, 1315, 1328, 1336, 1341, 1350, 1352, 1358, 1368, 1374, 1385, 1386, 1387, 1394, 1402, 1411, 1467, 1476, 1484, 1486, 1490, 1491, 1492, 1498, 1502, 1502, 1504, 1516, 2981, 2996, 3001, 3004, 3009, 3011, 3025, 3030, 3032, 3033, 3039, 3040, 3044, 3061, 3064, 3070, 3074, 3077, 3081, 3084, 3094, 3102, 3107, 3113, 3117, 3124, 3134, 3142
Zero-point energy: 11.612 eV
Entropy at 298.15 K (vibrations below 60 cm^-1 counted as 60): 607.9 J/(mol K)
Rotational constants (GHz): 0.458, 0.172, 0.140

48
C17H28OS2
C 3.703 0.267 -1.390
H -0.222 2.933 -0.438
H 1.298 -1.811 -5.191
H -2.675 -3.344 0.542
H 3.874 -0.531 0.590
H -2.901 1.214 2.322
H 4.707 -0.011 -1.708
C 2.172 2.381 0.948
C 1.181 0.585 -0.464
H 0.569 -1.144 -1.618
H 1.535 -1.515 -0.205
H 4.396 1.134 0.459
S -0.640 -0.281 1.435
C 1.423 -0.805 -1.028
H -1.300 2.551 0.898
C -3.294 0.672 1.454
C -0.318 2.336 0.475
H 2.921 2.623 1.705
C -4.243 -1.029 2.589
H 2.412 2.975 0.059
H -3.555 -0.737 -0.741
H -4.333 -2.717 0.482
H 1.308 1.296 -1.292
H -2.378 -2.171 2.682
H 3.172 -1.775 -1.860
C 2.701 -0.790 -1.885
C -0.222 0.862 0.071
H -4.009 -0.684 3.602
C -2.775 -1.253 -0.182
H 3.483 1.227 -1.865
C 2.243 0.900 0.594
O -4.553 0.089 1.760
C 3.633 0.428 0.125
H 0.629 -2.089 -3.579
C -3.023 -1.681 1.955
H -0.948 0.646 -0.718
H -3.436 1.361 0.623
C 0.778 2.739 1.459
S 2.368 -0.407 -3.626
C -3.289 -2.453 0.646
H -1.936 -1.469 -0.840
H -5.119 -1.673 2.620
C 1.547 -1.924 -4.139
C -2.392 -0.512 1.127
H 1.982 0.334 1.497
H 2.210 -2.779 -4.020
H 0.709 3.809 1.663
H 0.607 2.222 2.407